# Bond lengths and angles, calculated (gas phase, atoms numbered as in the SMILES, hydrogens last)

## COC(=O)[C@@H]1CCCC[C@H]1C(=O)CS(N)(=O)=O

bond     length (Å)
C1-O2    1.433
O2-C3    1.334
C3=O4    1.211
C3-C5    1.507
C5-C6    1.535
C6-C7    1.524
C7-C8    1.523
C8-C9    1.525
C9-C10   1.537
C10-C11  1.513
C11=O12  1.211
C11-C13  1.522
C13-S14  1.783
S14-N15  1.624
S14=O16  1.427
S14=O17  1.430
C10-C5   1.523

angle       value (degrees)
C1-O2-C3    114.9
O2-C3-O4    123.0
O2-C3-C5    111.6
O4-C3-C5    125.4
C3-C5-C6    109.5
C3-C5-C10   110.9
C6-C5-C10   110.7
C5-C6-C7    110.7
C6-C7-C8    111.1
C7-C8-C9    111.1
C8-C9-C10   110.6
C9-C10-C11  109.6
C9-C10-C5   110.3
C11-C10-C5  110.9

## C/N=C(\CO)CC(F)(F)F

bond    length (Å)
C1-N2   1.456
N2=C3   1.272
C3-C4   1.518
C4-O5   1.411
C3-C6   1.508
C6-C7   1.507
C7-F8   1.331
C7-F9   1.354
C7-F10  1.335

angle      value (degrees)
C1-N2-C3   117.8
N2-C3-C4   124.0
N2-C3-C6   117.3
C4-C3-C6   118.7
C3-C4-O5   114.5
C3-C6-C7   112.5
C6-C7-F8   112.5
C6-C7-F9   112.0
C6-C7-F10  111.4
F8-C7-F9   106.4
F8-C7-F10  107.6
F9-C7-F10  106.6

## Nc1cc(Br)cc(Br)c1

bond    length (Å)
N1-C2   1.390
C2:C3   1.397
C3:C4   1.385
C4-Br5  1.888
C4:C6   1.388
C6:C7   1.388
C7-Br8  1.888
C7:C9   1.385
C9:C2   1.397

angle      value (degrees)
N1-C2-C3   120.2
N1-C2-C9   120.3
C3-C2-C9   119.4
C2-C3-C4   119.3
C3-C4-Br5  118.7
C3-C4-C6   122.6
Br5-C4-C6  118.7
C4-C6-C7   116.8
C6-C7-Br8  118.7
C6-C7-C9   122.6
Br8-C7-C9  118.7
C7-C9-C2   119.3

## C#C[C@@]1(S(=O)(=O)Nc2cncc(OC)n2)N[C@@H](OC)CS1

bond     length (Å)
C1#C2    1.204
C2-C3    1.457
C3-S4    1.854
S4=O5    1.427
S4=O6    1.426
S4-N7    1.639
N7-C8    1.411
C8:C9    1.386
C9:N10   1.339
N10:C11  1.322
C11:C12  1.404
C12-O13  1.338
O13-C14  1.427
C12:N15  1.318
C3-N16   1.439
N16-C17  1.451
C17-O18  1.404
O18-C19  1.413
C17-C20  1.522
C20-S21  1.810
S21-C3   1.808
N15:C8   1.336

angle       value (degrees)
C1-C2-C3    178.1
C2-C3-S4    107.8
C2-C3-N16   114.1
C2-C3-S21   110.7
S4-C3-N16   107.7
S4-C3-S21   109.9
N16-C3-S21  106.5
C3-S4-O5    106.7
C3-S4-O6    107.1
C3-S4-N7    106.8
O5-S4-O6    120.9
O5-S4-N7    108.7
O6-S4-N7    105.9
S4-N7-C8    124.9

## CN(/C=C\c1ccc(N)cc1)CS(C)(=O)=O

bond     length (Å)
C1-N2    1.450
N2-C3    1.387
C3=C4    1.347
C4-C5    1.468
C5:C6    1.399
C6:C7    1.386
C7:C8    1.397
C8-N9    1.397
C8:C10   1.395
C10:C11  1.387
N2-C12   1.417
C12-S13  1.810
S13-C14  1.768
S13=O15  1.435
S13=O16  1.437
C11:C5   1.400

angle       value (degrees)
C1-N2-C3    122.9
C1-N2-C12   118.3
C3-N2-C12   118.4
N2-C3-C4    128.7
C3-C4-C5    128.9
C4-C5-C6    120.1
C4-C5-C11   122.3
C6-C5-C11   117.4
C5-C6-C7    121.6
C6-C7-C8    120.5
C7-C8-N9    120.7
C7-C8-C10   118.5
N9-C8-C10   120.8
C8-C10-C11  120.7